## Bond dissociation enthalpies of C#CCN(C)C(=O)CNC(C)=O (calculated, isolated molecules, 298.15 K, from a machine-learned potential, ±2 kJ/mol)

bond: radicals formed; bond dissociation enthalpy (kJ/mol)
- C-H: [C]#CCN(C)C(=O)CNC(C)=O + [H] (hydrogen atom); 558
- C-C: [C]#C + [CH2]N(C)C(=O)CNC(C)=O; 482
- N-H: C#CCN(C)C(=O)C[N]C(C)=O + [H] (hydrogen atom); 464
- C-H: C#CCN(C)C(=O)CNC([CH2])=O + [H] (hydrogen atom); 412
- C-N: C#CCN(C)C(=O)C[NH] + C[C]=O (acetyl radical); 410
- C-N: C#CC[N]C + CC(=O)NC[C]=O; 396
- C-N: C#CCN(C)C([CH2])=O + CC([NH])=O; 396
- C-H: C#CCN([CH2])C(=O)CNC(C)=O + [H] (hydrogen atom); 393
- C-N: C#CC[N]C(=O)CNC(C)=O + [CH3] (methyl radical); 385
- C-C: C#CCN(C)C(=O)CN[C]=O + [CH3] (methyl radical); 373
- C-H: C#CCN(C)C(=O)[CH]NC(C)=O + [H] (hydrogen atom); 355
- C-H: C#C[CH]N(C)C(=O)CNC(C)=O + [H] (hydrogen atom); 345
- C-C: C#CCN(C)[C]=O + [CH2]NC(C)=O; 341
- C-N: C#C[CH2] + C[N]C(=O)CNC(C)=O; 326